Computed conformers (gas phase, atoms numbered as in the SMILES, hydrogens last, ±0.004 eV)

CN(C)c1cccc(C(=O)CC#N)c1:

| conformer | shape | energy above the lowest (eV) |
| --- | --- | --- |
| 1 | C1-N2-C4-C5 18°; C7-C8-C9-O10 178°; C8-C9-C11-C12 -66° | 0.000 |
| 2 | C1-N2-C4-C5 -166°; C7-C8-C9-O10 175°; C8-C9-C11-C12 -65° | 0.002 |
| 3 | C1-N2-C4-C5 -16°; C7-C8-C9-O10 -5°; C8-C9-C11-C12 -60° | 0.005 |
| 4 | C1-N2-C4-C5 18°; C7-C8-C9-O10 2°; C8-C9-C11-C12 -64° | 0.012 |
| 5 | C1-N2-C4-C5 17°; C7-C8-C9-O10 -179°; C8-C9-C11-C12 179° | 0.014 |

CC(=O)C[P@H]C(F)F:

| conformer | shape | energy above the lowest (eV) |
| --- | --- | --- |
| 1 | C1-C2-C4-P5 -162°; C2-C4-P5-C6 -74°; C4-P5-C6-F7 -158° | 0.000 |
| 2 | C1-C2-C4-P5 -132°; C2-C4-P5-C6 70°; C4-P5-C6-F7 -43° | 0.029 |
| 3 | C1-C2-C4-P5 180°; C2-C4-P5-C6 58°; C4-P5-C6-F7 60° | 0.029 |
| 4 | C1-C2-C4-P5 166°; C2-C4-P5-C6 167°; C4-P5-C6-F7 -48° | 0.034 |

15
CC(=O)C[P@H]C(F)F conformer 1, 0.000 eV
C -1.7668 -0.4706 -1.7134
C -1.0288 -0.0177 -0.4851
O -1.3792 0.9455 0.1636
C 0.1994 -0.8041 -0.0899
P 0.6459 -0.4787 1.6757
C 1.3476 1.2394 1.4859
F 2.1704 1.4716 2.5461
F 2.1047 1.3827 0.3595
H -2.1910 -1.4591 -1.5337
H -2.5593 0.2310 -1.9523
H -1.0782 -0.5638 -2.5528
H 1.0114 -0.5209 -0.7628
H 0.0285 -1.8730 -0.2267
H 1.9199 -1.0864 1.6189
H 0.5757 2.0040 1.4670

15
CC(=O)C[P@H]C(F)F conformer 2, 0.029 eV
C 0.8313 0.1020 -1.9044
C 0.4959 -0.8368 -0.7798
O 1.2721 -1.6694 -0.3717
C -0.9057 -0.7301 -0.1985
P -1.0028 -0.6446 1.6445
C -0.2849 1.0586 1.8594
F 0.8058 1.2939 1.0725
F -1.2219 1.9807 1.4940
H 0.1287 -0.0463 -2.7256
H 1.8457 -0.0751 -2.2468
H 0.7219 1.1306 -1.5620
H -1.4531 0.1206 -0.6048
H -1.4459 -1.6329 -0.4902
H 0.2097 -1.3085 1.9220
H 0.0031 1.2575 2.8913

15
CC(=O)C[P@H]C(F)F conformer 3, 0.029 eV
C 1.7816 1.4400 0.6321
C 0.4174 0.8736 0.3388
O -0.4450 1.5276 -0.2023
C 0.2008 -0.5673 0.7685
P -1.4428 -1.3408 0.4479
C -1.4921 -1.0974 -1.4016
F -0.4255 -1.7529 -1.9500
F -2.6203 -1.6810 -1.8860
H 2.5490 0.8220 0.1661
H 1.8480 2.4579 0.2622
H 1.9641 1.4238 1.7068
H 0.4039 -0.6418 1.8399
H 0.9597 -1.1919 0.2903
H -2.2333 -0.2063 0.7266
H -1.4654 -0.0656 -1.7394

15
CC(=O)C[P@H]C(F)F conformer 4, 0.034 eV
C 0.7550 -2.0544 1.4895
C -0.0189 -0.7810 1.2850
O -0.6501 -0.2558 2.1768
C 0.0288 -0.1696 -0.0965
P -1.2769 1.1258 -0.2645
C -0.6259 1.8816 -1.8381
F 0.7122 2.1500 -1.8063
F -0.8185 1.0039 -2.8660
H 1.7759 -1.9423 1.1257
H 0.7560 -2.3235 2.5407
H 0.2917 -2.8520 0.9076
H -0.1304 -0.9393 -0.8538
H 1.0282 0.2354 -0.2652
H -0.6888 2.1106 0.5537
H -1.1383 2.8104 -2.0886

C(=C/[C@H]1CS[C@H]2CCCO[C@H]2C1)/c1cnsn1:

| conformer | shape | energy above the lowest (eV) |
| --- | --- | --- |
| 1 | C1-C2-C3-C4 -67°; C2-C1-C13-C14 -171°; C2 on C3 equatorial; C7 on C6 axial; O10 on C11 equatorial; S5 on C6 equatorial; C12 on C11 axial | 0.000 |
| 2 | C1-C2-C3-C4 126°; C2-C1-C13-C14 -168° | 0.037 |
| 3 | C1-C2-C3-C4 104°; C2-C1-C13-C14 -28° | 0.061 |
| 4 | C1-C2-C3-C4 143°; C2-C1-C13-C14 -167° | 0.114 |
| 5 | C1-C2-C3-C4 91°; C2-C1-C13-C14 161° | 0.138 |

C(=C/[C@H]1CS[C@@H]2CCCO[C@H]2C1)/c1cnsn1:

| conformer | shape | energy above the lowest (eV) |
| --- | --- | --- |
| 1 | C1-C2-C3-C4 147°; C2-C1-C13-C14 -167°; C2 on C3 equatorial; C7 on C6 equatorial; O10 on C11 equatorial; S5 on C6 equatorial; C12 on C11 equatorial | 0.000 |
| 2 | C1-C2-C3-C4 115°; C2-C1-C13-C14 175°; C2 on C3 equatorial; C7 on C6 equatorial; O10 on C11 equatorial; S5 on C6 equatorial; C12 on C11 equatorial | 0.019 |
| 3 | C1-C2-C3-C4 97°; C2-C1-C13-C14 -23°; C2 on C3 equatorial; C7 on C6 equatorial; O10 on C11 equatorial; S5 on C6 equatorial; C12 on C11 equatorial | 0.037 |
| 4 | C1-C2-C3-C4 134°; C2-C1-C13-C14 29°; C2 on C3 equatorial; C7 on C6 equatorial; O10 on C11 equatorial; S5 on C6 equatorial; C12 on C11 equatorial | 0.043 |